Calculated deprotonation enthalpies of COc1ccc2c(C(N)=O)c[nH]c2c1 (isolated molecules, 298.15 K, ±0.6 kcal/mol)

| ion formed | atom | deprotonation enthalpy (kcal/mol) |
| --- | --- | --- |
| COc1ccc2c(C(N)=O)c[n-]c2c1 | N | 338.2 |
| COc1ccc2c(C([NH-])=O)c[nH]c2c1 | N | 357.1 |